Geometry, calculated (isolated molecules, Å, at the energy minimum)

18
C10H7N
C 0.6313 -0.8713 -0.5045
C -2.5971 2.0390 1.7707
C -0.4620 -0.3220 0.1807
C -1.6465 1.5882 1.1806
C 0.5280 1.8771 0.0870
H -3.4379 2.4271 2.2902
H 1.5812 -2.5871 -1.3611
C -0.5244 1.0493 0.4818
C 0.6762 -2.3386 -0.8124
C 1.6120 1.3423 -0.5920
C 1.6618 -0.0170 -0.8838
N -2.3729 -1.9264 0.8806
H -0.1859 -2.6379 -1.4076
H 2.5121 -0.4236 -1.4137
C -1.5326 -1.1883 0.5785
H 2.4234 1.9872 -0.8971
H 0.6517 -2.9284 0.1036
H 0.4815 2.9306 0.3185

Structure: C#Cc1cccc(C)c1C#N

21
C10H7F3O
C 1.1338 1.8892 -0.1315
H 0.1112 1.2203 2.7075
C -0.0411 -0.3408 -1.3123
C 0.3665 0.7395 -2.0991
C -0.5867 -1.5115 -1.9210
C 0.9423 1.8521 -1.5065
O -0.2259 -1.3647 0.8481
C -1.4843 -1.3906 1.3346
C 0.7381 0.8324 0.6887
H 1.6106 2.7474 0.3227
F -1.6538 -2.5522 1.9366
F -2.4102 -1.2557 0.3919
H 0.2348 0.6827 -3.1692
C 0.9900 0.8727 2.1677
C -1.0327 -2.4958 -2.4566
F -1.7035 -0.4210 2.2284
H 1.2393 -0.1145 2.5490
H 1.8126 1.5506 2.3836
C 0.1293 -0.2575 0.0734
H 1.2608 2.6830 -2.1188
H -1.4311 -3.3653 -2.9170

Structure: C#Cc1cccc(C)c1OC(F)(F)F

39
C16H16FNO4S
C 0.9153 3.8254 -0.2655
O 4.9826 -2.5323 -0.8525
C 2.9831 -2.1095 0.2647
H -3.0175 -0.6711 -1.5884
H 1.9989 0.6330 -1.5314
C -3.8049 3.2483 0.7112
O 3.1453 -3.0353 -1.8878
F -0.1175 -3.4898 1.7263
H -0.5730 -1.7852 -0.1337
H 3.7262 -0.2074 -0.2955
C -2.4823 3.6611 0.6106
H 2.0358 -4.0078 0.5524
H 2.5667 -0.1582 1.0110
H 1.4954 -2.6637 2.5675
N 3.7669 -2.6190 -0.9217
O 0.4194 -1.2978 1.6407
H 1.1274 -2.9184 -0.4665
C 1.7417 -2.9659 0.4288
H 0.5343 1.0165 0.3716
C 0.9239 -2.5781 1.6439
H -4.5184 3.8539 1.2504
C -4.2004 2.0628 0.1159
H -5.2213 1.7126 0.1750
C -1.9415 1.6785 -0.6831
C -0.3578 -0.9238 0.4984
O -4.9455 -0.3195 -1.1331
H 3.6700 -2.2466 1.0969
C 2.7702 -0.6091 0.0412
H 1.8993 4.2183 -0.3346
H -2.1588 4.5883 1.0614
C 1.6644 -0.2288 -0.9539
H -1.3064 -0.5470 0.8792
C -3.7755 -0.0092 -1.1503
H 1.4998 -1.0327 -1.6763
C -0.2060 3.3822 -0.2020
S -0.7621 0.7397 -1.6186
C 0.3478 0.1678 -0.2876
C -1.5469 2.8965 -0.0914
C -3.2788 1.2715 -0.5734

Structure: C#Cc1cccc(C=O)c1S[C@@H]1CC[C@H]([N+](=O)[O-])C[C@H](F)OC1

47
C21H23NS2
C 6.1473 -1.6845 -0.5050
C 0.2729 0.7968 -0.3364
H -4.8366 -3.3414 2.4353
H -1.2411 2.8904 0.6903
H 1.7800 -3.5196 -3.6569
H 0.8524 -0.1175 -0.1884
C -1.1523 0.3476 4.4503
S -2.4134 -0.4595 5.5012
C -0.0673 0.9726 -1.8126
S -3.3380 -1.5777 1.6060
C -1.6976 0.4638 3.0131
H -0.2636 -0.2844 4.4521
C 2.1722 -2.6380 -3.1698
H -2.3296 1.3561 2.9539
H 0.0678 -0.3156 2.0905
H 3.5744 0.5131 -1.4456
H -2.7283 1.9810 0.9153
H -0.6768 0.1148 -2.1237
H 0.5516 -1.3860 -3.8038
H -2.7982 1.3990 -1.4701
C 1.9728 -0.2843 -2.6311
C -1.8080 2.0241 0.3299
H 0.8938 1.1991 -3.7201
H -0.2828 3.1051 -1.7422
H 3.9125 -3.6440 -2.4000
C 1.1900 0.9990 -2.6872
C -0.8964 2.2374 -2.0090
C -3.0282 -1.2684 4.0725
H 0.9128 1.6314 -0.0210
N -3.9268 -2.2919 4.0140
C -2.5763 -0.7465 2.8947
C -2.1504 2.2182 -1.1436
H 7.0609 -1.7315 0.0332
C 3.8768 -1.5718 -1.8444
C 3.3681 -2.7135 -2.4677
C 1.4814 -1.4353 -3.2512
C 3.1725 -0.3658 -1.9324
H 1.8246 1.8306 -2.3706
H -0.9047 1.3171 4.8753
C -4.1749 -2.5541 2.7604
H -2.7177 3.1403 -1.2774
H 0.0723 1.4285 2.3013
C 5.1088 -1.6327 -1.1185
H -1.1624 2.3495 -3.0625
C -0.9700 0.7668 0.5516
C -0.5555 0.5796 2.0091
H -1.5693 -0.0982 0.2415

Structure: C#Cc1cccc(C[C@@H]2CCC[C@H](C[C@@H]3CSc4ncsc43)C2)c1